# Bond strengths (calculated, gas phase, 298.15 K, from a machine-learned potential, ±0.5 kcal/mol)

## CSC1CCN(CN)C(=O)C1

bond  radicals formed               bond dissociation enthalpy (kcal/mol)
N-H   CSC1CCN(C[NH])C(=O)C1 + [H]   102.4
C-H   CSC1[CH]CN(CN)C(=O)C1 + [H]   99.4
C-H   CSC1CCN([CH]N)C(=O)C1 + [H]   94.5
C-H   CSC1[CH]C(=O)N(CN)CC1 + [H]   94.3
C-H   [CH2]SC1CCN(CN)C(=O)C1 + [H]  93.5
C-H   CS[C]1CCN(CN)C(=O)C1 + [H]    92.1
C-H   CSC1C[CH]N(CN)C(=O)C1 + [H]   90.3
C-N   CSC1CC[N]C(=O)C1 + [CH2]N     89.6
C-N   [CH2]N1CCC(SC)CC1=O + [NH2]   82.5
C-S   [CH3] + NCN1CCC([S])CC1=O     74.3
C-S   C[S] + NCN1CC[CH]CC1=O        72.1

## CS(=O)(=O)C1COC(C(F)(F)F)C1

bond  radicals formed                        bond dissociation enthalpy (kcal/mol)
C-F   CS(=O)(=O)C1COC([C](F)F)C1 + [F]       127.4
C-H   [CH2]S(=O)(=O)C1COC(C(F)(F)F)C1 + [H]  104.2
C-H   CS(=O)(=O)[C]1COC(C(F)(F)F)C1 + [H]    98.3
C-H   CS(=O)(=O)C1[CH]C(C(F)(F)F)OC1 + [H]   98.0
C-H   CS(=O)(=O)C1CO[C](C(F)(F)F)C1 + [H]    94.8
C-C   CS(=O)(=O)C1C[CH]OC1 + F[C](F)F        93.6
C-H   CS(=O)(=O)C1[CH]OC(C(F)(F)F)C1 + [H]   93.2
C-S   [CH3] + O=[S](=O)C1COC(C(F)(F)F)C1     72.1
C-S   C[S](=O)=O + FC(F)(F)C1C[CH]CO1        69.5

## Oc1ccnc(O)n1

bond  radicals formed       bond dissociation enthalpy (kcal/mol)
C-O   Oc1ccn[c]n1 + [OH]    118.7
C-H   Oc1[c]cnc(O)n1 + [H]  117.7
C-O   [OH] + Oc1n[c]ccn1    117.0
C-H   Oc1c[c]nc(O)n1 + [H]  108.8
O-H   [O]c1nccc(O)n1 + [H]  103.1
O-H   [O]c1ccnc(O)n1 + [H]  102.7

## CN(C)c1nc(N)c[nH]1

bond  radicals formed               bond dissociation enthalpy (kcal/mol)
C-N   CN(C)c1n[c]c[nH]1 + [NH2]     108.2
C-H   CN(C)c1nc(N)[c][nH]1 + [H]    106.1
C-N   C[N]C + Nc1c[nH][c]n1         102.4
C-H   [CH2]N(C)c1nc(N)c[nH]1 + [H]  90.8
N-H   CN(C)c1nc([NH])c[nH]1 + [H]   83.1
N-H   CN(C)C1=NC(N)=C[N]1 + [H]     68.8
C-N   [CH3] + C[N]c1nc(N)c[nH]1     60.7